A distorted molecule, calculated positions (Å) and forces (eV/Å, ±0.009). Atoms in the order of the SMILES, hydrogens last

# C=C(S)/C=C\N

Energy above the relaxed shape: 0.167 eV

Positions:
C1 0.984 1.402 0.299
C2 -0.249 0.925 0.535
S3 -1.554 2.091 0.816
C4 -0.606 -0.487 0.635
C5 -0.088 -1.465 -0.134
N6 0.914 -1.343 -1.075
H7 1.835 0.736 0.283
H8 1.162 2.461 0.185
H9 -2.542 1.329 0.334
H10 -1.378 -0.760 1.338
H11 -0.487 -2.577 0.012
H12 0.877 -2.013 -1.823
H13 1.095 -0.401 -1.391

Forces:
C1 -0.004 0.010 -0.001
C2 0.003 0.009 -0.010
S3 0.013 -0.018 -0.005
C4 -0.041 -0.110 0.022
C5 -0.865 -2.393 0.302
N6 -0.029 -0.120 0.008
H7 0.009 -0.006 0.001
H8 -0.002 0.002 0.002
H9 -0.006 0.007 -0.001
H10 0.000 0.005 0.002
H11 0.942 2.595 -0.345
H12 -0.001 0.011 0.011
H13 -0.019 0.010 0.013